Reaction enthalpies from bond strengths (computed, gas phase, 298.15 K, bond dissociation enthalpies in kJ/mol, from a machine-learned potential, ±2 kJ/mol)

O=C(C=CF)CC1CC1 + O → OCC1CC1 + O=CC=CF
Broken: C-C in O=C(C=CF)CC1CC1 336.2, O-H in O 496.4
Formed: C-O in OCC1CC1 384.6, C-H in O=CC=CF 376.2
ΔH = 832.6 - 760.8 = 71.8 kJ/mol